Calculated reaction thermochemistry (isolated molecules, 298.15 K, ±0.8 kcal/mol):

reaction	heat of reaction (kcal/mol)	ΔG (kcal/mol)
CC(=O)c1cnccc1Cl + O[N+](=O)[O-] = CC(=O)c1cnc([N+](=O)[O-])cc1Cl + O	-26.4	-25.1